# Bond strengths (calculated, gas phase, 298.15 K, some bonds left out, ±0.5 kcal/mol)

## NCc1ccc(ON=O)cc1

bond: radicals formed | bond dissociation enthalpy (kcal/mol)
- N-O: NCc1ccc([O])cc1 + [N]=O | 18.8
- C-N: [NH2] (amino radical) + [CH2]c1ccc(ON=O)cc1 | 73.0
- C-O: NCc1cc[c]cc1 + [O]N=O | 73.2
- C-H: N[CH]c1ccc(ON=O)cc1 + [H] (hydrogen atom) | 80.3
- C-C: [CH2]N + O=NOc1cc[c]cc1 | 95.9
- N-H: [NH]Cc1ccc(ON=O)cc1 + [H] (hydrogen atom) | 100.1
- C-H: NCc1[c]cc(ON=O)cc1 + [H] (hydrogen atom) | 112.9
- C-H: NCc1c[c]c(ON=O)cc1 + [H] (hydrogen atom) | 114.1

## NC(O)C=CC=O

- C-N: [NH2] (amino radical) + O=CC=C[CH]O | 60.3
- C-O: N[CH]C=CC=O + [OH] (hydroxyl radical) | 72.8
- C-H: NC(O)C=C[C]=O + [H] (hydrogen atom) | 91.1
- C-C: [CH]=CC(N)O + [CH]=O (formyl radical) | 97.7
- C-C: N[CH]O + [CH]=CC=O | 98.1
- N-H: [NH]C(O)C=CC=O + [H] (hydrogen atom) | 102.7
- O-H: NC([O])C=CC=O + [H] (hydrogen atom) | 106.6
- C-H: NC(O)[C]=CC=O + [H] (hydrogen atom) | 109.5
- C-H: NC(O)C=[C]C=O + [H] (hydrogen atom) | 110.0

## CNC1CC(O)C1

- C-N: [CH3] (methyl radical) + [NH]C1CC(O)C1 | 81.8
- C-N: C[NH] + OC1C[CH]C1 | 85.8
- C-H: CN[C]1CC(O)C1 + [H] (hydrogen atom) | 93.2
- C-H: [CH2]NC1CC(O)C1 + [H] (hydrogen atom) | 93.5
- N-H: C[N]C1CC(O)C1 + [H] (hydrogen atom) | 94.5
- C-H: CNC1C[C](O)C1 + [H] (hydrogen atom) | 96.5
- C-O: CNC1C[CH]C1 + [OH] (hydroxyl radical) | 97.9
- C-H: CNC1[CH]C(O)C1 + [H] (hydrogen atom) | 102.8
- O-H: CNC1CC([O])C1 + [H] (hydrogen atom) | 103.7

## C#CCCC(O)C#N

- C-C: C#CC[CH2] + N#C[CH]O | 79.9
- C-C: C#C[CH2] + [CH2]C(O)C#N | 81.2
- C-O: C#CCC[CH]C#N + [OH] (hydroxyl radical) | 85.6
- C-H: C#CCC[C](O)C#N + [H] (hydrogen atom) | 86.7
- C-H: C#C[CH]CC(O)C#N + [H] (hydrogen atom) | 89.5
- C-H: C#CC[CH]C(O)C#N + [H] (hydrogen atom) | 101.6
- O-H: C#CCCC([O])C#N + [H] (hydrogen atom) | 107.8
- C-C: C#CCC[CH]O + [C]#N | 113.0
- C-C: [C]#C + [CH2]CC(O)C#N | 125.4
- C-H: [C]#CCCC(O)C#N + [H] (hydrogen atom) | 133.5

## CCc1ccc(OC(C)=O)nn1

- C-C: [CH3] (methyl radical) + [CH2]c1ccc(OC(C)=O)nn1 | 79.9
- C-O: CCc1ccc([O])nn1 + C[C]=O (acetyl radical) | 81.5
- C-H: C[CH]c1ccc(OC(C)=O)nn1 + [H] (hydrogen atom) | 88.5
- C-C: CCc1ccc(O[C]=O)nn1 + [CH3] (methyl radical) | 93.2
- C-O: CCc1cc[c]nn1 + CC([O])=O | 98.5
- C-H: [CH2]C(=O)Oc1ccc(CC)nn1 + [H] (hydrogen atom) | 98.6
- C-C: [CH2]C (ethyl radical) + CC(=O)Oc1cc[c]nn1 | 101.5
- C-H: [CH2]Cc1ccc(OC(C)=O)nn1 + [H] (hydrogen atom) | 101.7
- C-H: CCc1[c]cc(OC(C)=O)nn1 + [H] (hydrogen atom) | 111.3
- C-H: CCc1c[c]c(OC(C)=O)nn1 + [H] (hydrogen atom) | 112.3

## O=C=Cc1ccc(Cl)cc1

- C-H: O=C=[C]c1ccc(Cl)cc1 + [H] (hydrogen atom) | 96.1
- C-Cl: O=C=Cc1cc[c]cc1 + [Cl] (chlorine atom) | 97.2
- C-C: [CH]=C=O + Clc1cc[c]cc1 | 108.5
- C-H: O=C=Cc1[c]cc(Cl)cc1 + [H] (hydrogen atom) | 113.0
- C-H: O=C=Cc1c[c]c(Cl)cc1 + [H] (hydrogen atom) | 114.4

## O=C(CCCCO)OO

- O-O: [O]C(=O)CCCCO + [OH] (hydroxyl radical) | 45.8
- C-O: O=[C]CCCCO + [O]O | 82.6
- C-C: [CH2]C(=O)OO + [CH2]CCO | 87.1
- C-C: [CH2]CCC(=O)OO + [CH2]O | 87.4
- C-C: [CH2]CC(=O)OO + [CH2]CO | 90.7
- C-H: O=C([CH]CCCO)OO + [H] (hydrogen atom) | 94.3
- C-O: [CH2]CCCC(=O)OO + [OH] (hydroxyl radical) | 94.6
- C-H: O=C(CCC[CH]O)OO + [H] (hydrogen atom) | 95.0
- O-H: [O]OC(=O)CCCCO + [H] (hydrogen atom) | 97.0
- C-H: O=C(C[CH]CCO)OO + [H] (hydrogen atom) | 98.3
- C-H: O=C(CC[CH]CO)OO + [H] (hydrogen atom) | 99.1
- O-H: [O]CCCCC(=O)OO + [H] (hydrogen atom) | 105.8

## CS(=O)(=O)N1CCC(C#N)CC1

- N-S: C[S](=O)=O + N#CC1CC[N]CC1 | 71.8
- C-S: [CH3] (methyl radical) + N#CC1CCN([S](=O)=O)CC1 | 73.4
- C-H: CS(=O)(=O)N1CC[C](C#N)CC1 + [H] (hydrogen atom) | 90.8
- C-H: CS(=O)(=O)N1[CH]CC(C#N)CC1 + [H] (hydrogen atom) | 94.6
- C-H: CS(=O)(=O)N1C[CH]C(C#N)CC1 + [H] (hydrogen atom) | 101.5
- C-H: [CH2]S(=O)(=O)N1CCC(C#N)CC1 + [H] (hydrogen atom) | 102.7
- C-C: CS(=O)(=O)N1CC[CH]CC1 + [C]#N | 119.0